## Reaction enthalpies from bond strengths, calculated (isolated molecules, 298.15 K, bond dissociation enthalpies in kcal/mol, ±0.6 kcal/mol)

OC1(Sc2ccccc2)CCC(F)C1 + CCl → C + OC1(Sc2ccccc2)CCC(F)(Cl)C1: ΔH -7.2 kcal/mol
  broken: H-C in OC1(Sc2ccccc2)CCC(F)C1 98.9, C-Cl in CCl 83.6
  formed: H-C in C 104.7, C-Cl in OC1(Sc2ccccc2)CCC(F)(Cl)C1 85.0